# Bond dissociation enthalpies, calculated (gas phase, 298.15 K, machine-learned potential, ±0.02 eV)

## c1cc2c([nH]1)CCN2

{"bond": "C-H", "radicals_formed": "[c]1cc2c([nH]1)CCN2 + hydrogen atom ([H])", "bond_dissociation_enthalpy_ev": 5.103}
{"bond": "C-H", "radicals_formed": "[c]1c[nH]c2c1NCC2 + hydrogen atom ([H])", "bond_dissociation_enthalpy_ev": 5.170}
{"bond": "N-H", "radicals_formed": "C1=CC2=C(CCN2)[N]1 + hydrogen atom ([H])", "bond_dissociation_enthalpy_ev": 3.411}
{"bond": "C-H", "radicals_formed": "[CH]1CNc2cc[nH]c21 + hydrogen atom ([H])", "bond_dissociation_enthalpy_ev": 3.519}
{"bond": "C-H", "radicals_formed": "[CH]1Cc2[nH]ccc2N1 + hydrogen atom ([H])", "bond_dissociation_enthalpy_ev": 3.932}
{"bond": "N-H", "radicals_formed": "c1cc2c([nH]1)CC[N]2 + hydrogen atom ([H])", "bond_dissociation_enthalpy_ev": 3.399}

## c1cc2c([nH]1)CCNC2

{"bond": "C-H", "radicals_formed": "[c]1cc2c([nH]1)CCNC2 + hydrogen atom ([H])", "bond_dissociation_enthalpy_ev": 5.177}
{"bond": "C-H", "radicals_formed": "[c]1c[nH]c2c1CNCC2 + hydrogen atom ([H])", "bond_dissociation_enthalpy_ev": 5.158}
{"bond": "N-H", "radicals_formed": "C1=CC2=C(CCNC2)[N]1 + hydrogen atom ([H])", "bond_dissociation_enthalpy_ev": 3.925}
{"bond": "C-H", "radicals_formed": "[CH]1CNCc2cc[nH]c21 + hydrogen atom ([H])", "bond_dissociation_enthalpy_ev": 3.694}
{"bond": "C-H", "radicals_formed": "[CH]1Cc2[nH]ccc2CN1 + hydrogen atom ([H])", "bond_dissociation_enthalpy_ev": 4.004}
{"bond": "N-H", "radicals_formed": "c1cc2c([nH]1)CC[N]C2 + hydrogen atom ([H])", "bond_dissociation_enthalpy_ev": 4.132}
{"bond": "C-H", "radicals_formed": "[CH]1NCCc2[nH]ccc21 + hydrogen atom ([H])", "bond_dissociation_enthalpy_ev": 3.594}

## c1cc2c([nH]1)CCS2

{"bond": "C-H", "radicals_formed": "[c]1cc2c([nH]1)CCS2 + hydrogen atom ([H])", "bond_dissociation_enthalpy_ev": 5.159}
{"bond": "C-H", "radicals_formed": "[c]1c[nH]c2c1SCC2 + hydrogen atom ([H])", "bond_dissociation_enthalpy_ev": 5.189}
{"bond": "N-H", "radicals_formed": "C1=CC2=C(CCS2)[N]1 + hydrogen atom ([H])", "bond_dissociation_enthalpy_ev": 3.602}
{"bond": "C-H", "radicals_formed": "[CH]1CSc2cc[nH]c21 + hydrogen atom ([H])", "bond_dissociation_enthalpy_ev": 3.525}
{"bond": "C-H", "radicals_formed": "[CH]1Cc2[nH]ccc2S1 + hydrogen atom ([H])", "bond_dissociation_enthalpy_ev": 3.900}

## c1cc2c([nH]1)CSCC2

{"bond": "C-H", "radicals_formed": "[c]1cc2c([nH]1)CSCC2 + hydrogen atom ([H])", "bond_dissociation_enthalpy_ev": 5.184}
{"bond": "C-H", "radicals_formed": "[c]1c[nH]c2c1CCSC2 + hydrogen atom ([H])", "bond_dissociation_enthalpy_ev": 5.168}
{"bond": "N-H", "radicals_formed": "C1=CC2=C(CSCC2)[N]1 + hydrogen atom ([H])", "bond_dissociation_enthalpy_ev": 3.928}
{"bond": "C-H", "radicals_formed": "[CH]1SCCc2cc[nH]c21 + hydrogen atom ([H])", "bond_dissociation_enthalpy_ev": 3.483}
{"bond": "C-H", "radicals_formed": "[CH]1Cc2cc[nH]c2CS1 + hydrogen atom ([H])", "bond_dissociation_enthalpy_ev": 4.064}
{"bond": "C-H", "radicals_formed": "[CH]1CSCc2[nH]ccc21 + hydrogen atom ([H])", "bond_dissociation_enthalpy_ev": 3.825}

## c1cc2c([nH]1)NCCC2

{"bond": "C-H", "radicals_formed": "[c]1cc2c([nH]1)NCCC2 + hydrogen atom ([H])", "bond_dissociation_enthalpy_ev": 5.093}
{"bond": "C-H", "radicals_formed": "[c]1c[nH]c2c1CCCN2 + hydrogen atom ([H])", "bond_dissociation_enthalpy_ev": 5.153}
{"bond": "N-H", "radicals_formed": "C1=CC2=C([N]1)NCCC2 + hydrogen atom ([H])", "bond_dissociation_enthalpy_ev": 3.261}
{"bond": "N-H", "radicals_formed": "c1cc2c([nH]1)[N]CCC2 + hydrogen atom ([H])", "bond_dissociation_enthalpy_ev": 3.195}
{"bond": "C-H", "radicals_formed": "[CH]1CCc2cc[nH]c2N1 + hydrogen atom ([H])", "bond_dissociation_enthalpy_ev": 3.982}
{"bond": "C-H", "radicals_formed": "[CH]1CNc2[nH]ccc2C1 + hydrogen atom ([H])", "bond_dissociation_enthalpy_ev": 4.344}
{"bond": "C-H", "radicals_formed": "[CH]1CCNc2[nH]ccc21 + hydrogen atom ([H])", "bond_dissociation_enthalpy_ev": 3.774}

## c1cc2c(c(OCc3ccc4ccccc4c3)c1)CCNC2

{"bond": "C-O", "radicals_formed": "[c]1cccc2c1CCNC2 + [O]Cc1ccc2ccccc2c1", "bond_dissociation_enthalpy_ev": 4.438}
{"bond": "C-O", "radicals_formed": "[O]c1cccc2c1CCNC2 + [CH2]c1ccc2ccccc2c1", "bond_dissociation_enthalpy_ev": 2.228}
{"bond": "C-C", "radicals_formed": "[CH2]Oc1cccc2c1CCNC2 + [c]1ccc2ccccc2c1", "bond_dissociation_enthalpy_ev": 4.375}
{"bond": "C-H", "radicals_formed": "[c]1cc2c(c(OCc3ccc4ccccc4c3)c1)CCNC2 + hydrogen atom ([H])", "bond_dissociation_enthalpy_ev": 4.875}
{"bond": "C-H", "radicals_formed": "[c]1ccc(OCc2ccc3ccccc3c2)c2c1CNCC2 + hydrogen atom ([H])", "bond_dissociation_enthalpy_ev": 4.905}
{"bond": "C-H", "radicals_formed": "[CH](Oc1cccc2c1CCNC2)c1ccc2ccccc2c1 + hydrogen atom ([H])", "bond_dissociation_enthalpy_ev": 3.640}
{"bond": "C-H", "radicals_formed": "[c]1cc2ccccc2cc1COc1cccc2c1CCNC2 + hydrogen atom ([H])", "bond_dissociation_enthalpy_ev": 4.882}
{"bond": "C-H", "radicals_formed": "[c]1cc(COc2cccc3c2CCNC3)cc2ccccc12 + hydrogen atom ([H])", "bond_dissociation_enthalpy_ev": 4.901}
{"bond": "C-H", "radicals_formed": "[c]1cccc2cc(COc3cccc4c3CCNC4)ccc12 + hydrogen atom ([H])", "bond_dissociation_enthalpy_ev": 4.901}
{"bond": "C-H", "radicals_formed": "[c]1ccc2cc(COc3cccc4c3CCNC4)ccc2c1 + hydrogen atom ([H])", "bond_dissociation_enthalpy_ev": 4.891}
{"bond": "C-H", "radicals_formed": "[c]1ccc2ccc(COc3cccc4c3CCNC4)cc2c1 + hydrogen atom ([H])", "bond_dissociation_enthalpy_ev": 4.889}
{"bond": "C-H", "radicals_formed": "[c]1cccc2ccc(COc3cccc4c3CCNC4)cc12 + hydrogen atom ([H])", "bond_dissociation_enthalpy_ev": 4.909}
{"bond": "C-H", "radicals_formed": "[c]1c(COc2cccc3c2CCNC3)ccc2ccccc12 + hydrogen atom ([H])", "bond_dissociation_enthalpy_ev": 4.904}
{"bond": "C-H", "radicals_formed": "[c]1ccc2c(c1OCc1ccc3ccccc3c1)CCNC2 + hydrogen atom ([H])", "bond_dissociation_enthalpy_ev": 4.883}
{"bond": "C-H", "radicals_formed": "[CH]1CNCc2cccc(OCc3ccc4ccccc4c3)c21 + hydrogen atom ([H])", "bond_dissociation_enthalpy_ev": 3.740}
{"bond": "C-H", "radicals_formed": "[CH]1Cc2c(cccc2OCc2ccc3ccccc3c2)CN1 + hydrogen atom ([H])", "bond_dissociation_enthalpy_ev": 4.005}
{"bond": "N-H", "radicals_formed": "c1cc2c(c(OCc3ccc4ccccc4c3)c1)CC[N]C2 + hydrogen atom ([H])", "bond_dissociation_enthalpy_ev": 4.099}
{"bond": "C-H", "radicals_formed": "[CH]1NCCc2c1cccc2OCc1ccc2ccccc2c1 + hydrogen atom ([H])", "bond_dissociation_enthalpy_ev": 3.406}